A distorted molecule, calculated positions (Å), relaxed positions (Å), forces (eV/Å, ±0.009) and work on the way back, half of force times distance (eV). Atoms in the order of the SMILES, hydrogens last

**CC(C)(C)C[C@H](Cl)Oc1ccccc1**

| atom | x (Å) | y (Å) | z (Å) | x0 (Å) | y0 (Å) | z0 (Å) | Fx (eV/Å) | Fy (eV/Å) | Fz (eV/Å) | work (eV) |
| --- | --- | --- | --- | --- | --- | --- | --- | --- | --- | --- |
| C1 | -2.010 | 0.935 | -0.568 | -1.977 | 0.857 | -0.499 | 1.671 | -3.334 | 3.019 | 0.262 |
| C2 | -0.902 | 1.922 | -0.709 | -0.902 | 1.922 | -0.709 | 0.133 | 0.903 | -0.542 | 0.000 |
| C3 | -0.503 | 2.517 | 0.640 | -0.503 | 2.517 | 0.640 | -0.085 | -0.090 | 0.035 | 0.000 |
| C4 | -1.480 | 3.033 | -1.587 | -1.480 | 3.033 | -1.587 | 0.234 | 0.379 | -0.093 | 0.000 |
| C5 | 0.333 | 1.381 | -1.452 | 0.333 | 1.381 | -1.452 | -0.035 | -0.088 | 0.020 | 0.000 |
| C6 | 1.140 | 0.327 | -0.727 | 1.140 | 0.327 | -0.727 | -0.030 | -0.009 | -0.010 | 0.000 |
| Cl7 | 2.730 | 0.120 | -1.583 | 2.730 | 0.120 | -1.583 | 0.001 | 0.001 | -0.007 | 0.000 |
| O8 | 0.435 | -0.864 | -0.728 | 0.435 | -0.864 | -0.728 | 0.027 | 0.006 | 0.015 | 0.000 |
| C9 | 0.738 | -1.814 | 0.218 | 0.738 | -1.814 | 0.218 | -0.011 | 0.020 | -0.026 | 0.000 |
| C10 | 1.877 | -1.796 | 1.014 | 1.877 | -1.796 | 1.014 | -0.023 | -0.001 | 0.000 | 0.000 |
| C11 | 2.060 | -2.812 | 1.951 | 2.060 | -2.812 | 1.951 | -0.001 | -0.001 | -0.014 | 0.000 |
| C12 | 1.131 | -3.833 | 2.088 | 1.131 | -3.833 | 2.088 | 0.014 | 0.032 | 0.004 | 0.000 |
| C13 | 0.000 | -3.841 | 1.275 | 0.000 | -3.841 | 1.275 | -0.017 | -0.012 | -0.024 | 0.000 |
| C14 | -0.199 | -2.837 | 0.340 | -0.199 | -2.837 | 0.340 | 0.025 | -0.018 | 0.040 | 0.000 |
| H15 | -2.875 | 1.321 | -0.088 | -2.875 | 1.321 | -0.088 | -0.839 | 0.658 | 0.088 | 0.000 |
| H16 | -2.243 | 0.379 | -1.443 | -2.243 | 0.379 | -1.443 | -0.302 | -0.088 | -0.976 | 0.000 |
| H17 | -1.653 | 0.079 | 0.189 | -1.653 | 0.079 | 0.189 | -0.749 | 1.633 | -1.462 | 0.000 |
| H18 | -0.153 | 1.752 | 1.334 | -0.153 | 1.752 | 1.334 | -0.014 | -0.003 | -0.010 | 0.000 |
| H19 | -1.362 | 3.006 | 1.102 | -1.362 | 3.006 | 1.102 | 0.003 | 0.002 | 0.001 | 0.000 |
| H20 | 0.286 | 3.263 | 0.525 | 0.286 | 3.263 | 0.525 | -0.016 | -0.021 | -0.029 | 0.000 |
| H21 | -2.360 | 3.473 | -1.115 | -2.360 | 3.473 | -1.115 | 0.029 | -0.020 | -0.002 | 0.000 |
| H22 | -0.750 | 3.826 | -1.749 | -0.750 | 3.826 | -1.749 | -0.007 | 0.073 | -0.048 | 0.000 |
| H23 | -1.779 | 2.642 | -2.561 | -1.779 | 2.642 | -2.561 | 0.013 | -0.005 | 0.007 | 0.000 |
| H24 | 1.003 | 2.217 | -1.656 | 1.003 | 2.217 | -1.656 | -0.018 | -0.001 | 0.011 | 0.000 |
| H25 | 0.036 | 0.960 | -2.414 | 0.036 | 0.960 | -2.414 | -0.001 | 0.003 | -0.014 | 0.000 |
| H26 | 1.413 | 0.624 | 0.283 | 1.413 | 0.624 | 0.283 | -0.003 | -0.005 | 0.008 | 0.000 |
| H27 | 2.628 | -1.030 | 0.898 | 2.628 | -1.030 | 0.898 | 0.012 | 0.004 | 0.002 | 0.000 |
| H28 | 2.948 | -2.799 | 2.567 | 2.948 | -2.799 | 2.567 | 0.003 | -0.007 | 0.012 | 0.000 |
| H29 | 1.285 | -4.615 | 2.816 | 1.285 | -4.615 | 2.816 | 0.002 | -0.014 | 0.009 | 0.000 |
| H30 | -0.731 | -4.632 | 1.370 | -0.731 | -4.632 | 1.370 | 0.002 | 0.004 | 0.000 | 0.000 |
| H31 | -1.070 | -2.823 | -0.297 | -1.070 | -2.823 | -0.297 | -0.019 | 0.002 | -0.014 | 0.000 |

Sum of the work: 0.262 eV. Energy above the relaxed shape: 0.283 eV